## Deprotonation enthalpies of CC(=O)NCP(=O)(O)O (calculated, isolated molecules, 298.15 K, machine-learned potential, ±2 kJ/mol)

ion formed            atom  deprotonation enthalpy (kJ/mol)
CC(=O)NCP(=O)([O-])O  O     1360